Acidities (computed, gas phase, 298.15 K, ±0.5 kcal/mol)

CC#CN(B(O)O)C(=O)O:

ion formed	atom	deprotonation enthalpy (kcal/mol)
CC#CN(B(O)O)C(=O)[O-]	O	323.5
CC#CN(B([O-])O)C(=O)O	O	348.0

C[Si](C)(C)c1cn[nH]c1:

ion formed	atom	deprotonation enthalpy (kcal/mol)
C[Si](C)(C)c1cn[n-]c1	N	349.3

OCCCCCCC1CC1:

ion formed	atom	deprotonation enthalpy (kcal/mol)
[O-]CCCCCCC1CC1	O	371.7

CC(=O)OCNC(=O)C(N)c1ccc(Cl)cc1:

ion formed	atom	deprotonation enthalpy (kcal/mol)
CC(=O)OC[N-]C(=O)C(N)c1ccc(Cl)cc1	N	344.5
CC(=O)OCNC(=O)[C-](N)c1ccc(Cl)cc1	C	347.3
[CH2-]C(=O)OCNC(=O)C(N)c1ccc(Cl)cc1	C	357.0
CC(=O)OCNC(=O)C([NH-])c1ccc(Cl)cc1	N	366.6

NC(S)Cc1ccc(F)cc1:

ion formed	atom	deprotonation enthalpy (kcal/mol)
NC([S-])Cc1ccc(F)cc1	S	344.1

ClC1CCNCC1:

ion formed	atom	deprotonation enthalpy (kcal/mol)
ClC1CC[N-]CC1	N	382.4

C1CNCC2CCC2C1:

ion formed	atom	deprotonation enthalpy (kcal/mol)
C1C[N-]CC2CCC2C1	N	389.1

O=C(O)OCC1CO1:

ion formed	atom	deprotonation enthalpy (kcal/mol)
O=C([O-])OCC1CO1	O	334.3